Heats of reaction (calculated, isolated molecules, 298.15 K, from a machine-learned potential, ±0.6 kcal/mol):

| reaction | type | ΔH (kcal/mol) |
| --- | --- | --- |
| CCc1ccc(OC)s1 + chlorine, ClCl ⇌ COc1ccc(CCCl)s1 + hydrogen chloride, Cl | chlorination of a saturated carbon | -28.7 |
| CCc1ccc(OC)s1 + chlorine, ClCl ⇌ CCc1cc(Cl)c(OC)s1 + hydrogen chloride, Cl | chlorination of the aromatic ring | -26.3 |
| COCC(=O)OCBr + chlorine, ClCl ⇌ O=C(COCCl)OCBr + hydrogen chloride, Cl | chlorination of a saturated carbon | -31.5 |
| COCC(=O)OCBr + methane, C ⇌ CC(=O)OCBr + dimethyl ether, COC | exchange of groups with methane | 2.9 |
| Oc1ccccc1S + nitric acid, O[N+](=O)[O-] ⇌ O=[N+]([O-])c1cccc(S)c1O + water, O | nitration of the aromatic ring with nitric acid | -31.4 |
| Oc1ccccc1S + chlorine, ClCl ⇌ Oc1ccc(Cl)cc1S + hydrogen chloride, Cl | chlorination of the aromatic ring | -26.4 |
| CN(C)C=S + chlorine, ClCl ⇌ CN(C=S)CCl + hydrogen chloride, Cl | chlorination of a saturated carbon | -29.0 |
| [N-]=[N+]=CC(=O)CCCl + hydroxylamine, NO ⇌ [N-]=[N+]=CC(CCCl)=NO + water, O | oxime formation | -6.9 |
| [N-]=[N+]=CC(=O)CCCl + methylamine, CN ⇌ CN=C(C=[N+]=[N-])CCCl + water, O | imine formation with methylamine | 2.8 |
| OC(Cl)Br + ammonia, N ⇌ NC(O)Cl + hydrogen bromide, Br | exchange of bromine for amino | -5.8 |
| OC(Cl)Br + hydrogen chloride, Cl ⇌ OC(Cl)Cl + hydrogen bromide, Br | exchange of bromine for chlorine | 0.9 |
| C=Cc1csc(C)n1 + bromine, BrBr ⇌ Cc1nc(C(Br)CBr)cs1 | addition of bromine to the C=C bond | -26.3 |
| C=Cc1csc(C)n1 + hydrogen chloride, Cl ⇌ Cc1nc(CCCl)cs1 | addition of hydrogen chloride to the C=C bond | -12.5 |
| FCOc1nnno1 + chlorine, ClCl ⇌ FC(Cl)Oc1nnno1 + hydrogen chloride, Cl | chlorination of a saturated carbon | -27.0 |
| CC(=N)OCC(F)F + hydrogen, [H][H] ⇌ CC(N)OCC(F)F | hydrogenation of the C=N bond | -12.5 |
| CC(=N)OCC(F)F + chlorine, ClCl ⇌ CC(=N)OC(Cl)C(F)F + hydrogen chloride, Cl | chlorination of a saturated carbon | -25.9 |
| ClCSSCC1CO1 + chlorine, ClCl ⇌ ClC(Cl)SSCC1CO1 + hydrogen chloride, Cl | chlorination of a saturated carbon | -24.9 |
| ClCSSCC1CO1 + water, O ⇌ OCC(O)CSSCCl | opening of the epoxide with water | -22.0 |
| NC(=O)CC(=O)Br + methane, C ⇌ CCC(N)=O + O=CBr | exchange of groups with methane | 9.3 |
| NC(=O)CC(=O)Br + methane, C ⇌ CCC(=O)Br + formamide, NC=O | exchange of groups with methane | 5.7 |